Bird cut from silicon carbide, C15H32Si14, heated, 1.5 ps at each temperature, calculated

| temperature (K) | bonds left from before heating | pieces | outcome |
| --- | --- | --- | --- |
| 300 | 100% | 1 | holds its shape |
| 700 | 100% | 1 | holds its shape |
| 1100 | 100% | 1 | holds its shape |
| 1600 | 100% | 1 | holds its shape |
| 2200 | 100% | 1 | holds its shape |